A molecule relaxed and distorted: computed positions (Å); atoms in the order of the SMILES, hydrogens last

# CS[C@@H]1CCC=C[C@@H]1[S@@](C)=O

43.3 kcal/mol higher:
C1: at (0.722, 3.079, 0.602)
S2: at (1.444, 1.406, 0.234)
C3: at (0.064, 0.345, 0.828)
C4: at (0.637, -0.665, 1.883)
C5: at (1.805, -1.503, 1.238)
C6: at (1.345, -2.010, -0.164)
C7: at (0.320, -1.555, -0.822)
C8: at (-0.616, -0.414, -0.309)
S9: at (-1.054, 0.668, -1.551)
C10: at (-2.308, -0.378, -2.414)
O11: at (-1.835, 1.761, -0.925)
H12: at (1.361, 3.757, 0.272)
H13: at (-0.274, 3.136, 0.196)
H14: at (0.642, 3.130, 1.726)
H15: at (-0.726, 0.959, 1.250)
H16: at (-0.225, -1.264, 2.233)
H17: at (1.078, -0.058, 2.673)
H18: at (1.983, -2.357, 1.806)
H19: at (2.669, -0.967, 1.159)
H20: at (1.943, -2.705, -0.574)
H21: at (0.164, -1.993, -1.902)
H22: at (-1.431, -0.865, 0.086)
H23: at (-2.733, 0.105, -3.126)
H24: at (-1.844, -1.312, -2.692)
H25: at (-3.149, -0.600, -1.558)

Relaxed:
C1: at (0.714, 3.053, 0.644)
S2: at (1.408, 1.454, 0.176)
C3: at (0.093, 0.354, 0.810)
C4: at (0.655, -0.630, 1.834)
C5: at (1.751, -1.495, 1.220)
C6: at (1.377, -1.983, -0.147)
C7: at (0.326, -1.528, -0.834)
C8: at (-0.574, -0.451, -0.306)
S9: at (-1.087, 0.688, -1.640)
C10: at (-2.334, -0.403, -2.343)
O11: at (-1.849, 1.775, -0.969)
H12: at (1.412, 3.808, 0.289)
H13: at (-0.254, 3.189, 0.168)
H14: at (0.628, 3.133, 1.725)
H15: at (-0.651, 1.008, 1.261)
H16: at (-0.163, -1.269, 2.181)
H17: at (1.040, -0.086, 2.696)
H18: at (1.966, -2.346, 1.867)
H19: at (2.679, -0.922, 1.148)
H20: at (2.003, -2.746, -0.595)
H21: at (0.115, -1.940, -1.814)
H22: at (-1.509, -0.869, 0.082)
H23: at (-2.777, 0.131, -3.180)
H24: at (-1.878, -1.327, -2.695)
H25: at (-3.088, -0.598, -1.582)